# Proton affinities, computed (gas phase, 298.15 K, from a machine-learned potential, ±2 kJ/mol)

## C#CC1COC(=O)C1S(C)(=O)=O

| ion formed | atom | proton affinity (kJ/mol) |
| --- | --- | --- |
| C#CC1COC(=[OH+])C1S(C)(=O)=O | O | 830.0 |
| C#CC1COC(=O)C1S(C)(=O)=[OH+] | O | 821.1 |
| C#CC1C[OH+]C(=O)C1S(C)(=O)=O | O | 736.1 |

## C#CCC1C(=O)OCC1P(C)C

| ion formed | atom | proton affinity (kJ/mol) |
| --- | --- | --- |
| C#CCC1C(=O)OCC1[PH+](C)C | P | 927.4 |
| C#CCC1C(=[OH+])OCC1P(C)C | O | 854.8 |
| C#CCC1C(=O)[OH+]CC1P(C)C | O | 772.9 |

## C#CCC1COC(=O)C1CCl

| ion formed | atom | proton affinity (kJ/mol) |
| --- | --- | --- |
| C#CCC1COC(=[OH+])C1CCl | O | 840.2 |
| C#CCC1C[OH+]C(=O)C1CCl | O | 768.5 |

## C#CCC1COC(=O)C1NC(C)=O

| ion formed | atom | proton affinity (kJ/mol) |
| --- | --- | --- |
| C#CCC1COC(=O)C1NC(C)=[OH+] | O | 906.7 |

## C#CCC1COC(=O)C1OC(C)=O

| ion formed | atom | proton affinity (kJ/mol) |
| --- | --- | --- |
| C#CCC1COC(=[OH+])C1OC(C)=O | O | 865.8 |
| C#CCC1C[OH+]C(=O)C1OC(C)=O | O | 775.9 |
| C#CCC1COC(=O)C1[OH+]C(C)=O | O | 763.9 |

## C#CCC1COC(=O)C1c1ccc(C#N)cc1

| ion formed | atom | proton affinity (kJ/mol) |
| --- | --- | --- |
| C#CCC1COC(=[OH+])C1c1ccc(C#N)cc1 | O | 833.3 |
| C#CCC1COC(=O)C1c1ccc(C#[NH+])cc1 | N | 818.7 |
| C#CCC1C[OH+]C(=O)C1c1ccc(C#N)cc1 | O | 763.5 |